# Enthalpies of isomers (computed, isolated molecules, 298.15 K)

## C10H12N2O2 (±0.6 kcal/mol)

{"isomer": "C/N=C(\\Cc1ccc(N)cc1)C(=O)O", "enthalpy_above_the_lowest_of_these_kcal_per_mol": 0.0}
{"isomer": "O=[N+]([O-])C/C=N/CCc1ccccc1", "enthalpy_above_the_lowest_of_these_kcal_per_mol": 78.1}
{"isomer": "O=[N+]([O-])C/N=C/CCc1ccccc1", "enthalpy_above_the_lowest_of_these_kcal_per_mol": 79.2}
{"isomer": "O=[N+]([O-])NC/C=C/Cc1ccccc1", "enthalpy_above_the_lowest_of_these_kcal_per_mol": 90.3}

## C7H7F3O (±0.2 kcal/mol)

{"isomer": "C=C/C=C(\\CF)C(=O)C(F)F", "enthalpy_above_the_lowest_of_these_kcal_per_mol": 0.0}
{"isomer": "C=C/C=C(/CF)C(=O)C(F)F", "enthalpy_above_the_lowest_of_these_kcal_per_mol": 2.4}

## C10H16N2O (±0.2 kcal/mol)

{"isomer": "C[C@@H]([C@H]1CCCOC1)n1cccn1", "enthalpy_above_the_lowest_of_these_kcal_per_mol": 0.0}
{"isomer": "C[C@@H]([C@@H]1CCCOC1)n1cccn1", "enthalpy_above_the_lowest_of_these_kcal_per_mol": 0.1}

## C4H6FNO (±0.17 kcal/mol)

{"isomer": "N/C=C\\[C@@H](F)C=O", "enthalpy_above_the_lowest_of_these_kcal_per_mol": 0.0}
{"isomer": "N/C=C/[C@@H](F)C=O", "enthalpy_above_the_lowest_of_these_kcal_per_mol": 1.6}